**Isomers of C6H9BO5, computed (isolated molecules, 298.15 K, ±2 kJ/mol)**

isomer                       relative enthalpy (kJ/mol)
O=C(/C=C/[C@@H]1CO1)OCB(O)O  105.1
CC(=O)C(=O)CCC(=O)B(O)O      0.0